## Bond dissociation enthalpies, computed (isolated molecules, 298.15 K, ±2 kJ/mol)

### CC#CC1=CC(CCO)C1

{"bond": "C-C", "radicals_formed": "methyl radical, [CH3] + [C]#CC1=CC(CCO)C1", "bond_dissociation_enthalpy_kj_per_mol": 510}
{"bond": "C-C", "radicals_formed": "[C]#CC + OCCC1C=[C]C1", "bond_dissociation_enthalpy_kj_per_mol": 588}
{"bond": "C-C", "radicals_formed": "CC#CC1=C[CH]C1 + [CH2]CO", "bond_dissociation_enthalpy_kj_per_mol": 321}
{"bond": "C-C", "radicals_formed": "[CH2]C1C=C(C#CC)C1 + [CH2]O", "bond_dissociation_enthalpy_kj_per_mol": 359}
{"bond": "C-O", "radicals_formed": "[CH2]CC1C=C(C#CC)C1 + hydroxyl radical, [OH]", "bond_dissociation_enthalpy_kj_per_mol": 393}
{"bond": "C-H", "radicals_formed": "[CH2]C#CC1=CC(CCO)C1 + hydrogen atom, [H]", "bond_dissociation_enthalpy_kj_per_mol": 366}
{"bond": "C-H", "radicals_formed": "CC#CC1=[C]C(CCO)C1 + hydrogen atom, [H]", "bond_dissociation_enthalpy_kj_per_mol": 466}
{"bond": "C-H", "radicals_formed": "CC#CC1=C[C](CCO)C1 + hydrogen atom, [H]", "bond_dissociation_enthalpy_kj_per_mol": 349}
{"bond": "C-H", "radicals_formed": "CC#CC1=CC([CH]CO)C1 + hydrogen atom, [H]", "bond_dissociation_enthalpy_kj_per_mol": 414}
{"bond": "C-H", "radicals_formed": "CC#CC1=CC(C[CH]O)C1 + hydrogen atom, [H]", "bond_dissociation_enthalpy_kj_per_mol": 397}
{"bond": "O-H", "radicals_formed": "CC#CC1=CC(CC[O])C1 + hydrogen atom, [H]", "bond_dissociation_enthalpy_kj_per_mol": 437}
{"bond": "C-H", "radicals_formed": "CC#CC1=CC(CCO)[CH]1 + hydrogen atom, [H]", "bond_dissociation_enthalpy_kj_per_mol": 385}

### CC#CC1=CC(CO)C1

{"bond": "C-C", "radicals_formed": "methyl radical, [CH3] + [C]#CC1=CC(CO)C1", "bond_dissociation_enthalpy_kj_per_mol": 516}
{"bond": "C-C", "radicals_formed": "[C]#CC + OCC1C=[C]C1", "bond_dissociation_enthalpy_kj_per_mol": 589}
{"bond": "C-C", "radicals_formed": "CC#CC1=C[CH]C1 + [CH2]O", "bond_dissociation_enthalpy_kj_per_mol": 310}
{"bond": "C-O", "radicals_formed": "[CH2]C1C=C(C#CC)C1 + hydroxyl radical, [OH]", "bond_dissociation_enthalpy_kj_per_mol": 394}
{"bond": "C-H", "radicals_formed": "[CH2]C#CC1=CC(CO)C1 + hydrogen atom, [H]", "bond_dissociation_enthalpy_kj_per_mol": 366}
{"bond": "C-H", "radicals_formed": "CC#CC1=[C]C(CO)C1 + hydrogen atom, [H]", "bond_dissociation_enthalpy_kj_per_mol": 467}
{"bond": "C-H", "radicals_formed": "CC#CC1=C[C](CO)C1 + hydrogen atom, [H]", "bond_dissociation_enthalpy_kj_per_mol": 361}
{"bond": "C-H", "radicals_formed": "CC#CC1=CC([CH]O)C1 + hydrogen atom, [H]", "bond_dissociation_enthalpy_kj_per_mol": 392}
{"bond": "O-H", "radicals_formed": "CC#CC1=CC(C[O])C1 + hydrogen atom, [H]", "bond_dissociation_enthalpy_kj_per_mol": 442}
{"bond": "C-H", "radicals_formed": "CC#CC1=CC(CO)[CH]1 + hydrogen atom, [H]", "bond_dissociation_enthalpy_kj_per_mol": 388}

### CC#CC1=CC(c2ccccc2)C1

{"bond": "C-C", "radicals_formed": "methyl radical, [CH3] + [C]#CC1=CC(c2ccccc2)C1", "bond_dissociation_enthalpy_kj_per_mol": 514}
{"bond": "C-C", "radicals_formed": "[C]#CC + [C]1=CC(c2ccccc2)C1", "bond_dissociation_enthalpy_kj_per_mol": 590}
{"bond": "C-C", "radicals_formed": "CC#CC1=C[CH]C1 + phenyl radical, [c]1ccccc1", "bond_dissociation_enthalpy_kj_per_mol": 377}
{"bond": "C-H", "radicals_formed": "[CH2]C#CC1=CC(c2ccccc2)C1 + hydrogen atom, [H]", "bond_dissociation_enthalpy_kj_per_mol": 366}
{"bond": "C-H", "radicals_formed": "CC#CC1=[C]C(c2ccccc2)C1 + hydrogen atom, [H]", "bond_dissociation_enthalpy_kj_per_mol": 469}
{"bond": "C-H", "radicals_formed": "CC#CC1=C[C](c2ccccc2)C1 + hydrogen atom, [H]", "bond_dissociation_enthalpy_kj_per_mol": 325}
{"bond": "C-H", "radicals_formed": "CC#CC1=CC(c2[c]cccc2)C1 + hydrogen atom, [H]", "bond_dissociation_enthalpy_kj_per_mol": 471}
{"bond": "C-H", "radicals_formed": "CC#CC1=CC(c2c[c]ccc2)C1 + hydrogen atom, [H]", "bond_dissociation_enthalpy_kj_per_mol": 470}
{"bond": "C-H", "radicals_formed": "CC#CC1=CC(c2cc[c]cc2)C1 + hydrogen atom, [H]", "bond_dissociation_enthalpy_kj_per_mol": 472}
{"bond": "C-H", "radicals_formed": "CC#CC1=CC(c2ccccc2)[CH]1 + hydrogen atom, [H]", "bond_dissociation_enthalpy_kj_per_mol": 386}

### CC#CC1=CCC1

{"bond": "C-C", "radicals_formed": "methyl radical, [CH3] + [C]#CC1=CCC1", "bond_dissociation_enthalpy_kj_per_mol": 512}
{"bond": "C-C", "radicals_formed": "[C]#CC + [C]1=CCC1", "bond_dissociation_enthalpy_kj_per_mol": 589}
{"bond": "C-H", "radicals_formed": "[CH2]C#CC1=CCC1 + hydrogen atom, [H]", "bond_dissociation_enthalpy_kj_per_mol": 365}
{"bond": "C-H", "radicals_formed": "CC#CC1=[C]CC1 + hydrogen atom, [H]", "bond_dissociation_enthalpy_kj_per_mol": 469}
{"bond": "C-H", "radicals_formed": "CC#CC1=C[CH]C1 + hydrogen atom, [H]", "bond_dissociation_enthalpy_kj_per_mol": 362}
{"bond": "C-H", "radicals_formed": "CC#CC1=CC[CH]1 + hydrogen atom, [H]", "bond_dissociation_enthalpy_kj_per_mol": 386}